Reaction enthalpies from bond strengths (computed, isolated molecules, 298.15 K, bond dissociation enthalpies in kJ/mol, ±3 kJ/mol)

CN(C)c1cccc(CCC(F)(F)F)c1 + C (methane) -> CCc1cccc(N(C)C)c1 + CC(F)(F)F; broken C-C in CN(C)c1cccc(CCC(F)(F)F)c1 341, C-H in C (methane) 438; formed C-C in CCc1cccc(N(C)C)c1 325, C-H in CC(F)(F)F 444; ΔH 779 - 769 = 10 kJ/mol